Relaxed molecules: calculated positions (Å); atoms in the order of the SMILES, hydrogens last

CC(=O)OC[C@H](CO)CC(=O)O

Bonds of each atom but hydrogen, with their lengths:
C1: C2 1.499, H13 1.083, H14 1.087, H15 1.089
C2: C1 1.499, O3 1.203, O4 1.347
O3: C2 1.203
O4: C2 1.347, C5 1.435
C5: O4 1.435, C6 1.516, H16 1.090, H17 1.090
C6: C5 1.516, C7 1.529, C9 1.538, H18 1.093
C7: C6 1.529, O8 1.415, H19 1.088, H20 1.092
O8: C7 1.415, H21 0.963
C9: C6 1.538, C10 1.499, H22 1.088, H23 1.090
C10: C9 1.499, O11 1.209, O12 1.344
O11: C10 1.209
O12: C10 1.344, H24 0.966

Double bonds: C2=O3, C10=O11

Angles: C1–C2–O3 126°, C1–C2–O4 111°, O3–C2–O4 123°, C2–O4–C5 115°, O4–C5–C6 107°, C5–C6–C7 111°, C5–C6–C9 107°, C7–C6–C9 112°, C6–C7–O8 112°, C6–C9–C10 112°, C9–C10–O11 125°, C9–C10–O12 113°, O11–C10–O12 122°

24
CC(=O)OC[C@H](CO)CC(=O)O
C 2.399 -0.047 -3.327
C 2.204 -0.583 -1.941
O 2.974 -1.290 -1.346
O 1.029 -0.172 -1.427
C 0.763 -0.622 -0.091
C -0.608 -0.104 0.295
C -0.617 1.422 0.393
O 0.109 1.893 1.512
C -0.997 -0.776 1.623
C -2.245 -0.180 2.202
O -2.288 0.845 2.841
O -3.349 -0.887 1.908
H 3.348 -0.394 -3.718
H 2.377 1.040 -3.304
H 1.585 -0.381 -3.968
H 0.805 -1.711 -0.068
H 1.527 -0.232 0.581
H -1.321 -0.399 -0.479
H -0.141 1.835 -0.494
H -1.646 1.788 0.420
H -0.479 1.823 2.272
H -1.135 -1.845 1.473
H -0.199 -0.616 2.348
H -4.093 -0.407 2.295

N#C[C@H](O)/C=C\C(=O)[C@H]1CO1

Bonds of each atom but hydrogen, with their lengths:
N1: C2 1.154
C2: N1 1.154, C3 1.472
C3: C2 1.472, O4 1.409, C5 1.516, H12 1.093
O4: C3 1.409, H13 0.967
C5: C3 1.516, C6 1.340, H14 1.082
C6: C5 1.340, C7 1.475, H15 1.082
C7: C6 1.475, O8 1.222, C9 1.493
O8: C7 1.222
C9: C7 1.493, C10 1.470, O11 1.426, H16 1.082
C10: C9 1.470, O11 1.420, H17 1.084, H18 1.082
O11: C9 1.426, C10 1.420

Double bonds: C5=C6, C7=O8
Triple bond: N1#C2

Angles: N1–C2–C3 177°, C2–C3–O4 108°, C2–C3–C5 110°, O4–C3–C5 112°, C3–C5–C6 124°, C5–C6–C7 123°, C6–C7–O8 124°, C6–C7–C9 118°, O8–C7–C9 119°, C7–C9–C10 120°, C7–C9–O11 117°, C10–C9–O11 59°, C9–C10–O11 59°, C9–O11–C10 62°

18
N#C[C@H](O)/C=C\C(=O)[C@H]1CO1
N -3.074 -1.726 2.915
C -2.083 -1.352 2.456
C -0.854 -0.865 1.808
O 0.062 -0.519 2.821
C -1.184 0.305 0.903
C -0.358 0.787 -0.036
C 0.982 0.231 -0.305
O 1.593 -0.472 0.486
C 1.607 0.539 -1.626
C 0.805 0.422 -2.852
O 1.128 1.694 -2.311
H -0.461 -1.685 1.202
H 0.908 -0.443 2.359
H -2.146 0.779 1.045
H -0.665 1.624 -0.649
H 2.675 0.371 -1.668
H -0.239 0.142 -2.775
H 1.311 0.167 -3.774